Computed positions (Å) and forces (eV/Å, ±0.009), a distorted molecule. Atoms in the order of the SMILES, hydrogens last

C=C[C@@H](CN)S/C=C\S

Energy above the relaxed shape: 0.236 eV

{"atoms": ["C", "C", "C", "C", "N", "S", "C", "C", "S", "H", "H", "H", "H", "H", "H", "H", "H", "H", "H", "H"],
 "positions": [[2.203, -0.547, -1.436], [1.006, -0.008, -1.761], [-0.301, -0.337, -1.123], [-0.251, -1.506, -0.148], [-1.553, -1.899, 0.408], [-0.977, 1.189, -0.345], [0.231, 1.45, 0.849], [-0.042, 2.016, 2.069], [-1.635, 2.305, 2.766], [3.102, -0.209, -1.961], [2.293, -1.241, -0.656], [0.954, 0.712, -2.571], [-1.021, -0.495, -1.867], [0.156, -2.331, -0.661], [0.4, -1.279, 0.7], [-2.22, -2.166, -0.306], [-1.946, -1.109, 0.885], [1.238, 1.355, 0.567], [0.759, 2.216, 2.741], [-2.335, 1.876, 1.753]],
 "forces": [[-0.774, 1.622, -1.267], [0.957, -0.456, -0.116], [1.155, 0.64, 1.253], [-1.272, 0.733, 0.71], [0.487, -0.218, -0.135], [-0.257, -0.302, -0.327], [-1.082, 1.452, 2.046], [-0.59, -1.145, -1.408], [0.933, 0.42, 0.728], [-0.362, -0.283, 0.252], [0.249, -0.889, 0.892], [0.042, 0.051, 0.047], [-1.097, -0.514, -1.194], [0.546, -1.107, -0.593], [-0.008, 0.067, -0.167], [0.201, 0.039, -0.095], [-0.222, 0.298, 0.244], [1.181, -0.286, -0.369], [0.411, 0.236, 0.34], [-0.498, -0.356, -0.841]]}